Reaction energies, computed (gas phase, 298.15 K, ±0.017 to 0.04 eV)

| reaction | reaction enthalpy (eV) | Gibbs energy of reaction (eV) | log10 K |
| --- | --- | --- | --- |
| CC(Br)CS ⇌ C=CCS + hydrogen bromide (Br) | 0.842 | 0.374 | -6.3 |
| CC(Br)CS + chlorine (ClCl) ⇌ CC(Br)C(S)Cl + hydrogen chloride (Cl) | -1.151 | -1.112 | 18.8 |
| CC(Br)CS + methane (C) ⇌ ethane (CC) + SCCBr | 0.236 | 0.186 | -3.1 |
| CC(Br)CS + chlorine (ClCl) ⇌ CC(Cl)(Br)CS + hydrogen chloride (Cl) | -1.205 | -1.163 | 19.7 |
| CC(Br)CS ⇌ CC=CS + hydrogen bromide (Br) | 0.750 | 0.277 | -4.7 |
| CC(Br)CS + ammonia (N) ⇌ CC(N)CS + hydrogen bromide (Br) | 0.173 | 0.204 | -3.4 |
| CC(Br)CS + hydrogen chloride (Cl) ⇌ CC(Cl)CS + hydrogen bromide (Br) | 0.078 | 0.080 | -1.4 |
| C=CC(SC1CCCSCN1)C1(Cl)CCCCC1 + hydrogen bromide (Br) ⇌ CC(Br)C(SC1CCCSCN1)C1(Cl)CCCCC1 | -0.654 | -0.144 | 2.4 |
| C=CC(SC1CCCSCN1)C1(Cl)CCCCC1 ⇌ C=CC(SC1CCCSCN1)C1=CCCCC1 + hydrogen chloride (Cl) | 0.599 | 0.087 | -1.5 |
| C=CC(SC1CCCSCN1)C1(Cl)CCCCC1 + methane (C) ⇌ propene (C=CC) + ClC1(CSC2CCCSCN2)CCCCC1 | 0.182 | 0.087 | -1.5 |
| C=CC(SC1CCCSCN1)C1(Cl)CCCCC1 + bromine (BrBr) ⇌ ClC1(C(SC2CCCSCN2)C(Br)CBr)CCCCC1 | -1.160 | -0.607 | 10.3 |
| C=CC(SC1CCCSCN1)C1(Cl)CCCCC1 + water (O) ⇌ CC(O)C(SC1CCCSCN1)C1(Cl)CCCCC1 | -0.346 | 0.166 | -2.8 |
| C=CC(SC1CCCSCN1)C1(Cl)CCCCC1 + hydrogen chloride (Cl) ⇌ ClCCC(SC1CCCSCN1)C1(Cl)CCCCC1 | -0.519 | -0.051 | 0.9 |
| C=CC(SC1CCCSCN1)C1(Cl)CCCCC1 + water (O) ⇌ C=CC(SC1CCCSCN1)C1(O)CCCCC1 + hydrogen chloride (Cl) | 0.206 | 0.232 | -3.9 |
| NCc1ccc([N+](=O)[O-])nn1 + methane (C) ⇌ methylamine (CN) + Cc1ccc([N+](=O)[O-])nn1 | 0.192 | 0.087 | -1.5 |
| NCc1ccc([N+](=O)[O-])nn1 + 3 hydrogen ([H][H]) ⇌ NCc1ccc(N)nn1 + 2 water (O) | -5.169 | -5.021 | 84.9 |
| NCc1ccc([N+](=O)[O-])nn1 + chlorine (ClCl) ⇌ NCc1nnc([N+](=O)[O-])cc1Cl + hydrogen chloride (Cl) | -1.163 | -1.142 | 19.3 |
| NCc1ccc([N+](=O)[O-])nn1 + nitric acid (O[N+](=O)[O-]) ⇌ NCc1nnc([N+](=O)[O-])cc1[N+](=O)[O-] + water (O) | -0.931 | -0.856 | 14.5 |
| NCc1ccc([N+](=O)[O-])nn1 + nitric acid (O[N+](=O)[O-]) ⇌ NCc1cc([N+](=O)[O-])c([N+](=O)[O-])nn1 + water (O) | -0.776 | -0.713 | 12.1 |
| NCc1ccc([N+](=O)[O-])nn1 + chlorine (ClCl) ⇌ NCc1cc(Cl)c([N+](=O)[O-])nn1 + hydrogen chloride (Cl) | -1.033 | -1.017 | 17.2 |
| NCc1ccc([N+](=O)[O-])nn1 + chlorine (ClCl) ⇌ NC(Cl)c1ccc([N+](=O)[O-])nn1 + hydrogen chloride (Cl) | -1.409 | -1.372 | 23.2 |
| CSC1CC(C2CC2)CO1 + hydrogen peroxide (OO) ⇌ CS(=O)C1CC(C2CC2)CO1 + water (O) | -2.240 | -2.183 | 36.9 |
| CSC1CC(C2CC2)CO1 + chlorine (ClCl) ⇌ CSC1CC(C2(Cl)CC2)CO1 + hydrogen chloride (Cl) | -1.277 | -1.229 | 20.8 |
| CSC1CC(C2CC2)CO1 + chlorine (ClCl) ⇌ CSC1CC(C2CC2Cl)CO1 + hydrogen chloride (Cl) | -1.196 | -1.175 | 19.9 |
| CSC1CC(C2CC2)CO1 + hydrogen ([H][H]) ⇌ CSC1CC(C(C)C)CO1 | -1.635 | -1.278 | 21.6 |
| CSC1CC(C2CC2)CO1 + hydrogen ([H][H]) ⇌ CCCC1COC(SC)C1 | -1.562 | -1.225 | 20.7 |
| CC(C)C1COC(N(C)C)C1 + chlorine (ClCl) ⇌ CC(C)C1(Cl)COC(N(C)C)C1 + hydrogen chloride (Cl) | -1.391 | -1.354 | 22.9 |
| CC(C)C1COC(N(C)C)C1 + methane (C) ⇌ ethane (CC) + CCC1COC(N(C)C)C1 | 0.192 | 0.140 | -2.4 |
| CC(C)C1COC(N(C)C)C1 + chlorine (ClCl) ⇌ CC(C)C1CC(N(C)C)OC1Cl + hydrogen chloride (Cl) | -1.549 | -1.513 | 25.6 |
| CC(=O)Nc1ncc(-c2ccccc2)cn1 + chlorine (ClCl) ⇌ O=C(CCl)Nc1ncc(-c2ccccc2)cn1 + hydrogen chloride (Cl) | -1.034 | -0.989 | 16.7 |
| CC(=O)Nc1ncc(-c2ccccc2)cn1 + chlorine (ClCl) ⇌ CC(=O)Nc1ncc(-c2cccc(Cl)c2)cn1 + hydrogen chloride (Cl) | -1.258 | -1.233 | 20.8 |
| CC(=O)Nc1ncc(-c2ccccc2)cn1 + methane (C) ⇌ ethane (CC) + O=CNc1ncc(-c2ccccc2)cn1 | 0.301 | 0.259 | -4.4 |
| CC(=O)Nc1ncc(-c2ccccc2)cn1 + nitric acid (O[N+](=O)[O-]) ⇌ CC(=O)Nc1ncc(-c2ccccc2)c([N+](=O)[O-])n1 + water (O) | -1.064 | -1.005 | 17.0 |
| CC(=O)Nc1ncc(-c2ccccc2)cn1 + nitric acid (O[N+](=O)[O-]) ⇌ CC(=O)Nc1ncc(-c2cccc([N+](=O)[O-])c2)cn1 + water (O) | -1.280 | -1.212 | 20.5 |
| CC(=O)Nc1ncc(-c2ccccc2)cn1 + water (O) ⇌ acetic acid (CC(=O)O) + Nc1ncc(-c2ccccc2)cn1 | -0.116 | -0.191 | 3.2 |
| CC(=O)Nc1ncc(-c2ccccc2)cn1 + chlorine (ClCl) ⇌ CC(=O)Nc1ncc(-c2ccccc2Cl)cn1 + hydrogen chloride (Cl) | -1.208 | -1.177 | 19.9 |
| Cc1ccc(BCF)cc1 + chlorine (ClCl) ⇌ Cc1ccc(BCF)cc1Cl + hydrogen chloride (Cl) | -1.357 | -1.287 | 21.8 |
| Cc1ccc(BCF)cc1 + nitric acid (O[N+](=O)[O-]) ⇌ Cc1ccc(BCF)cc1[N+](=O)[O-] + water (O) | -1.207 | -1.113 | 18.8 |
| Cc1ccc(BCF)cc1 + chlorine (ClCl) ⇌ FCBc1ccc(CCl)cc1 + hydrogen chloride (Cl) | -1.142 | -1.096 | 18.5 |
| Cc1ccc(BCF)cc1 + chlorine (ClCl) ⇌ Cc1ccc(BCF)c(Cl)c1 + hydrogen chloride (Cl) | -1.266 | -1.212 | 20.5 |
| Cc1ccc(BCF)cc1 + chlorine (ClCl) ⇌ Cc1ccc(BC(F)Cl)cc1 + hydrogen chloride (Cl) | -1.342 | -1.297 | 21.9 |
| C#CCC1=CC(O)C1 + bromine (BrBr) ⇌ C#CCC1(Br)CC(O)C1Br | -1.481 | -0.957 | 16.2 |
| C#CCC1=CC(O)C1 + hydrogen bromide (Br) ⇌ C#CCC1(Br)CC(O)C1 | -0.955 | -0.453 | 7.7 |
| C#CCC1=CC(O)C1 ⇌ C#CCC1=CC=C1 + water (O) | 1.971 | 1.469 | -24.8 |
| C#CCC1=CC(O)C1 + hydrogen ([H][H]) ⇌ C=CCC1=CC(O)C1 | -1.771 | -1.391 | 23.5 |
| C#CCC1=CC(O)C1 + chlorine (ClCl) ⇌ C#CCC1=CC(O)(Cl)C1 + hydrogen chloride (Cl) | -1.458 | -1.427 | 24.1 |
| C#CCC1=CC(O)C1 + water (O) ⇌ C#CCC1(O)CC(O)C1 | -0.761 | -0.222 | 3.8 |
| C#CCC1=CC(O)C1 + water (O) ⇌ C#CCC1CC(O)C1O | -0.708 | -0.203 | 3.4 |
| C#CCC1=CC(O)C1 + hydrogen bromide (Br) ⇌ C#CCC1CC(O)C1Br | -0.983 | -0.494 | 8.4 |